Computed enthalpies of isomers (gas phase, 298.15 K, ±0.3 kcal/mol)

C6H9NO3

isomer: enthalpy above the lowest of these (kcal/mol)
- CC(=O)O[C@H]1CN1C(C)=O: 0.0
- COC(=O)N1C[C@H]1C(C)=O: 9.2
- COC(=O)N1C[C@H]1[C@@H]1CO1: 38.4
- CC(=O)O[N@]1C[C@@H]1C(C)=O: 39.3
- CC(=O)O[N@]1C[C@H]1[C@@H]1CO1: 68.1

C11H13NO3

- COCC(=O)O/N=C/c1ccc(C)cc1: 0.0
- COCC(=O)O/N=C\c1ccc(C)cc1: 1.9

C3H6OS2

- S[C@H]1CCSO1: 0.0
- C[S@](=O)[C@H]1CS1: 11.5
- CS[C@H]1O[C@@H]1S: 11.9
- C[S@](=O)CC=S: 13.1